Proton affinity by substituent (calculated, isolated molecules, 298.15 K, ±0.4 kcal/mol)

| substituent | molecule | product | proton affinity (kcal/mol) |
| --- | --- | --- | --- |
| trifluoromethoxy | CC(=N)OC(F)(F)F | CC(=[NH2+])OC(F)(F)F | 209.7 |
| cyanomethyl | CC(=N)CC#N | CC(=[NH2+])CC#N | 214.0 |
| methylsulfinyl | CC(=N)S(C)=O | CC(=[NH2+])S(C)=O | 214.5 |
| allyl | C=CCC(C)=N | C=CCC(C)=[NH2+] | 228.0 |
| methoxymethyl | COCC(C)=N | COCC(C)=[NH2+] | 228.4 |